# Calculated reaction enthalpies from bond strengths (isolated molecules, 298.15 K, bond dissociation enthalpies in kJ/mol, ±2 kJ/mol)

C#Cc1nc(CC)cs1 + Br → CBr + C#Cc1nc(C)cs1: ΔH 20.9 kJ/mol
  broken: C-C in C#Cc1nc(CC)cs1 330.7, Br-H in Br 364.7
  formed: C-Br in CBr 293.5, C-H in C#Cc1nc(C)cs1 381.0